Distorted molecules, calculated positions (Å), displacements from the relaxed shape (Å), forces (eV/Å, ±0.009) and work on the way back, half of force times distance (eV). Atoms in the order of the SMILES, hydrogens last

CC[C@H](O)CCN

atom x y z dx dy dz Fx Fy Fz work
C1 0.85 2.62 -0.90 0.00 0.00 0.00 -0.04 0.03 0.00 0.00
C2 -0.26 1.60 -0.79 0.00 0.00 0.00 0.05 0.00 0.00 0.00
C3 0.14 0.40 0.05 0.00 0.00 0.00 -0.05 0.02 0.01 0.00
O4 1.28 -0.18 -0.56 0.00 0.00 0.00 -0.02 -0.15 0.05 0.00
C5 -1.00 -0.61 0.17 0.00 0.00 0.00 0.30 -0.19 -0.13 0.00
C6 -0.69 -1.76 1.13 0.00 0.00 0.00 0.55 -0.56 0.44 0.00
N7 0.46 -2.62 0.70 0.03 -0.06 0.06 -2.28 3.67 -4.52 0.28
H8 0.54 3.48 -1.50 0.00 0.00 0.00 0.01 -0.01 0.01 0.00
H9 1.14 2.99 0.09 0.00 0.00 0.00 0.00 0.00 0.00 0.00
H10 1.73 2.18 -1.35 0.00 0.00 0.00 0.02 -0.01 -0.01 0.00
H11 -1.15 2.05 -0.34 0.00 0.00 0.00 -0.02 0.00 0.01 0.00
H12 -0.55 1.24 -1.78 0.00 0.00 0.00 -0.01 -0.01 -0.01 0.00
H13 0.40 0.75 1.06 0.00 0.00 0.00 0.01 0.00 0.00 0.00
H14 1.39 -1.06 -0.15 0.00 0.00 0.00 0.03 0.05 -0.01 0.00
H15 -1.89 -0.10 0.52 0.00 0.00 0.00 -0.01 -0.03 0.05 0.00
H16 -1.22 -1.01 -0.82 0.00 0.00 0.00 -0.01 0.02 -0.02 0.00
H17 -0.41 -1.34 2.10 0.00 0.00 0.00 -0.09 0.06 0.03 0.00
H18 -1.60 -2.35 1.29 0.00 0.00 0.00 0.00 0.03 -0.02 0.00
H19 0.16 -3.08 -0.18 0.00 0.00 0.00 0.57 0.17 1.04 0.00
H20 0.71 -3.25 1.34 0.00 0.00 0.00 0.99 -3.11 3.09 0.00

Sum of the work: 0.28 eV. Energy above the relaxed shape: 0.23 eV

C=C/C(=C\C(=O)O)C1CC1

atom x y z dx dy dz Fx Fy Fz work
C1 -1.86 -1.58 0.90 0.00 0.00 0.00 -0.05 -0.02 0.02 0.00
C2 -0.57 -1.49 0.56 0.00 0.00 0.00 0.03 0.04 -0.01 0.00
C3 0.00 -0.34 -0.14 0.00 0.00 0.00 0.38 -0.29 -0.53 0.00
C4 1.32 -0.21 -0.40 0.00 0.00 0.00 0.03 -0.06 0.05 0.00
C5 2.39 -1.14 0.00 0.00 0.00 0.00 0.01 0.06 0.04 0.00
O6 2.30 -2.12 0.70 0.00 0.00 0.00 0.01 -0.02 0.00 0.00
O7 3.57 -0.75 -0.52 0.00 0.00 0.00 -0.02 0.00 0.01 0.00
C8 -0.95 0.71 -0.59 0.00 0.00 0.00 1.37 -2.10 -1.03 0.00
C9 -1.15 1.73 0.37 0.21 -0.06 -0.01 -9.24 2.66 0.15 1.05
C10 -0.53 2.13 -0.83 0.00 0.00 0.00 2.42 0.62 -1.60 0.00
H11 -2.23 -2.45 1.42 0.00 0.00 0.00 0.01 0.02 -0.01 0.00
H12 -2.56 -0.79 0.69 0.00 0.00 0.00 -0.02 0.01 0.00 0.00
H13 0.11 -2.29 0.81 0.00 0.00 0.00 0.00 0.02 0.00 0.00
H14 1.67 0.64 -0.97 0.00 0.00 0.00 -0.01 -0.02 -0.03 0.00
H15 4.22 -1.40 -0.22 0.00 0.00 0.00 0.01 -0.01 0.00 0.00
H16 -1.74 0.34 -1.23 0.00 0.00 0.00 -0.21 0.13 0.34 0.00
H17 -2.40 2.09 0.39 0.00 0.00 0.00 3.41 -0.95 0.17 0.00
H18 -0.86 1.80 1.33 0.00 0.00 0.00 1.80 -0.10 2.67 0.00
H19 -1.01 2.66 -1.64 0.00 0.00 0.00 -0.22 0.15 0.32 0.00
H20 0.50 2.40 -0.66 0.00 0.00 0.00 0.29 -0.12 -0.57 0.00

Sum of the work: 1.05 eV. Energy above the relaxed shape: 1.18 eV

CC#C/C=C\C(=O)OCOC(C)=O

atom x y z dx dy dz Fx Fy Fz work
C1 2.64 -1.69 -0.61 -0.08 -0.09 -0.05 1.99 7.42 1.51 0.45
C2 1.53 -1.11 -1.43 -0.09 0.05 -0.03 14.17 -8.54 11.31 1.02
C3 0.79 -0.67 -2.09 0.10 0.07 -0.04 -10.90 6.08 -9.13 0.15
C4 -0.31 -0.34 -2.81 0.08 -0.03 0.06 -5.09 2.56 -3.84 0.36
C5 -1.35 0.57 -2.57 -0.02 -0.04 0.01 2.01 0.88 1.15 0.03
C6 -1.37 1.55 -1.26 0.09 0.17 0.07 -11.97 -1.39 -9.38 0.99
O7 -2.47 2.09 -1.06 -0.01 0.10 -0.02 1.92 0.63 0.50 -0.02
O8 -0.45 1.31 -0.61 -0.10 -0.03 -0.06 10.72 0.16 8.84 0.80
C9 -0.38 1.96 0.76 0.09 0.03 0.04 0.78 -4.04 0.18 0.02
O10 -1.00 0.99 1.59 0.03 -0.01 -0.04 0.34 0.39 0.98 0.02
C11 -0.17 0.10 2.20 0.00 0.04 0.09 0.93 -1.77 -2.41 0.14
C12 -0.97 -1.00 2.96 -0.06 -0.08 -0.01 -1.12 3.48 1.33 0.11
O13 1.01 0.05 1.84 0.01 0.01 -0.02 -1.62 0.05 1.70 0.02
H14 3.79 -1.26 -0.99 0.13 -0.06 -0.06 -3.40 -1.07 0.85 0.21
H15 2.54 -1.19 0.52 -0.03 0.06 0.06 0.29 -1.14 -2.85 0.12
H16 2.81 -2.65 -0.40 0.02 0.04 0.16 -0.28 -3.83 -0.09 0.09
H17 -0.52 -0.73 -3.87 -0.05 0.07 -0.04 0.90 -0.15 1.70 0.06
H18 -2.15 0.79 -3.31 -0.04 -0.02 -0.02 0.71 -0.44 0.66 0.02
H19 -1.05 2.69 0.81 0.10 -0.08 0.11 -2.38 3.28 -0.51 0.28
H20 0.62 2.24 1.14 0.08 0.05 0.12 -0.12 -0.59 -1.09 0.08
H21 -0.24 -1.59 3.51 -0.04 -0.01 0.06 -0.38 -0.49 -0.42 0.00
H22 -1.69 -1.49 2.21 -0.11 0.01 -0.13 1.21 0.51 1.35 0.15
H23 -1.60 -0.35 3.81 -0.09 0.05 0.11 1.29 -1.99 -2.34 0.24

Sum of the work: 5.36 eV. Energy above the relaxed shape: 5.28 eV

O=[N+]([O-])/N=C/C=C\C(F)F

atom x y z dx dy dz Fx Fy Fz work
O1 -2.44 0.49 -2.14 0.00 0.00 0.00 0.00 0.00 0.00 0.00
N2 -2.72 -0.40 -1.36 0.00 0.00 0.00 0.00 -0.01 0.01 0.00
O3 -3.52 -1.29 -1.53 0.00 0.00 0.00 -0.01 0.00 -0.01 0.00
N4 -2.09 -0.41 -0.06 0.00 0.00 0.00 0.03 0.01 -0.01 0.00
C5 -0.84 -0.12 -0.14 0.00 0.00 0.00 -0.04 0.09 0.01 0.00
C6 -0.09 -0.09 1.11 0.00 0.00 0.00 0.04 0.00 -0.13 0.00
C7 1.22 0.15 1.25 0.00 0.00 0.00 0.74 1.30 -0.49 0.00
C8 2.25 0.56 0.17 0.02 0.13 -0.01 -2.17 -10.04 0.98 0.68
F9 3.38 -0.21 0.50 0.00 0.00 0.00 -0.60 1.50 -0.25 0.00
F10 1.84 -0.03 -1.04 0.00 0.00 0.00 0.44 1.39 0.71 0.00
H11 -0.37 0.11 -1.09 0.00 0.00 0.00 0.01 -0.02 0.01 0.00
H12 -0.68 -0.28 1.99 0.00 0.00 0.00 0.05 -0.16 -0.01 0.00
H13 1.64 0.16 2.24 0.00 0.00 0.00 0.00 -0.05 -0.01 0.00
H14 2.45 1.49 0.08 0.00 0.00 0.00 1.50 5.99 -0.83 0.00

Sum of the work: 0.68 eV. Energy above the relaxed shape: 0.62 eV

C/C(=C\[N+](=O)[O-])c1ccc(C#N)cc1

atom x y z dx dy dz Fx Fy Fz work
C1 -2.35 0.55 0.62 0.00 0.00 0.00 -0.03 -0.01 0.00 0.00
C2 -1.10 0.80 -0.18 0.00 0.00 0.00 0.04 -0.03 0.02 0.00
C3 -0.95 1.75 -1.11 0.00 0.00 0.00 0.02 0.02 -0.02 0.00
N4 -1.96 2.71 -1.48 0.00 0.00 0.00 0.03 0.01 -0.03 0.00
O5 -3.14 2.49 -1.20 0.00 0.00 0.00 -0.01 0.00 0.01 0.00
O6 -1.56 3.71 -2.06 0.00 0.00 0.00 -0.02 -0.02 0.02 0.00
C7 0.06 -0.08 0.07 0.00 0.00 0.00 -0.11 0.08 -0.02 0.00
C8 1.37 0.42 0.08 0.00 0.00 0.00 0.24 -0.03 0.00 0.00
C9 2.45 -0.42 0.29 0.00 0.00 0.00 -0.51 1.16 -0.23 0.00
C10 2.23 -1.78 0.50 0.00 0.00 0.00 -10.01 7.84 -1.94 0.00
C11 3.17 -2.52 0.69 -0.18 0.14 -0.03 20.44 -16.01 3.93 3.02
N12 4.25 -3.36 0.89 0.00 0.00 0.00 -8.99 7.04 -1.70 0.00
C13 0.93 -2.29 0.52 0.00 0.00 0.00 -1.21 0.22 -0.12 0.00
C14 -0.14 -1.44 0.32 0.00 0.00 0.00 0.03 -0.22 0.05 0.00
H15 -2.11 -0.02 1.51 0.00 0.00 0.00 0.00 0.00 0.00 0.00
H16 -2.83 1.48 0.90 0.00 0.00 0.00 0.00 0.00 0.00 0.00
H17 -3.08 -0.01 0.03 0.00 0.00 0.00 0.01 0.00 0.00 0.00
H18 -0.04 1.91 -1.67 0.00 0.00 0.00 -0.02 0.00 0.01 0.00
H19 1.53 1.48 -0.07 0.00 0.00 0.00 0.01 0.01 0.00 0.00
H20 3.45 -0.03 0.30 0.00 0.00 0.00 0.01 -0.07 0.02 0.00
H21 0.78 -3.35 0.69 0.00 0.00 0.00 0.06 0.00 0.01 0.00
H22 -1.14 -1.85 0.32 0.00 0.00 0.00 0.00 0.01 0.00 0.00

Sum of the work: 3.02 eV. Energy above the relaxed shape: 3.15 eV

CC(=O)N[C@H](C=O)/C=C/C(F)F

atom x y z dx dy dz Fx Fy Fz work
C1 -0.95 -2.83 -1.52 -0.03 -0.01 0.08 3.64 1.71 -4.00 0.22
C2 -0.91 -1.24 -1.11 -0.01 0.19 -0.08 -2.07 -8.16 1.47 0.82
O3 -1.99 -1.05 -0.57 -0.11 -0.14 -0.06 0.90 3.34 -0.23 0.28
N4 0.31 -0.72 -1.10 0.03 0.04 0.03 1.28 -3.50 -2.30 0.09
C5 0.39 0.58 -0.71 0.02 -0.04 0.03 -2.68 0.49 -1.14 0.05
C6 1.41 1.12 -1.45 -0.14 -0.14 0.00 7.57 7.38 -2.06 1.05
O7 2.24 0.63 -2.19 -0.05 -0.02 -0.01 -1.17 -1.43 0.03 -0.04
C8 0.55 0.77 0.67 0.00 -0.01 -0.08 -0.05 0.98 7.55 0.31
C9 -0.39 1.33 1.59 -0.03 -0.03 0.07 0.80 -1.24 -12.98 0.45
C10 -0.27 1.54 2.87 -0.06 0.05 -0.13 2.50 0.12 10.23 0.74
F11 -0.30 2.80 3.38 0.09 0.01 0.02 -1.04 1.24 -1.07 0.05
F12 1.00 1.17 3.31 -0.02 0.05 -0.10 0.34 -0.82 -0.43 0.00
H13 -1.47 -3.51 -0.94 0.06 -0.06 0.02 -1.28 -0.39 1.79 0.01
H14 0.09 -3.37 -1.73 0.01 -0.13 -0.03 -1.80 1.40 0.23 0.10
H15 -1.48 -2.73 -2.50 -0.10 0.05 0.08 0.40 -0.62 0.49 0.02
H16 1.12 -1.14 -1.75 0.08 -0.01 -0.06 -2.63 1.37 2.00 0.17
H17 -0.42 1.14 -1.15 0.12 -0.01 -0.11 -1.17 0.41 0.37 0.09
H18 1.71 2.31 -1.26 0.01 -0.02 -0.02 -1.55 -2.43 -0.01 -0.02
H19 1.51 0.33 1.12 0.05 -0.04 -0.06 -1.35 0.58 -0.66 0.03
H20 -1.21 1.74 0.96 0.08 0.01 -0.15 -0.05 -0.25 1.25 0.10
H21 -0.90 0.98 3.56 0.04 0.09 0.01 -0.57 -0.19 -0.53 0.02

Sum of the work: 4.53 eV. Energy above the relaxed shape: 4.44 eV